Electron affinities of radicals (calculated, gas phase, 298.15 K, ±0.4 kcal/mol):

radical: anion; electron affinity (kcal/mol)
[NH]c1cc(O)[nH]n1: [NH-]c1cc(O)[nH]n1; 30.3
[NH]Cc1ccn[nH]1: [NH-]Cc1ccn[nH]1; 32.7
[NH]Cc1cc(O)n[nH]1: [NH-]Cc1cc(O)n[nH]1; 34.1
[NH]c1cc(Cl)[nH]n1: [NH-]c1cc(Cl)[nH]n1; 37.2
[NH]c1cc(Br)[nH]n1: [NH-]c1cc(Br)[nH]n1; 37.8
[NH]c1cc(CF)n[nH]1: [NH-]c1cc(CF)n[nH]1; 42.6
NCc1cc([O])n[nH]1: NCc1cc([O-])n[nH]1; 44.4
[NH]c1cc(Cl)n[nH]1: [NH-]c1cc(Cl)n[nH]1; 46.0
Nc1cc([O])[nH]n1: Nc1cc([O-])[nH]n1; 47.5
NC1=N[N]C(O)=C1: Nc1cc(O)[n-]n1; 48.8
NC1=CC(CF)=N[N]1: Nc1cc(CF)n[n-]1; 57.2
NC1=N[N]C(Cl)=C1: Nc1cc(Cl)[n-]n1; 59.6
NC1=CC(Cl)=N[N]1: Nc1cc(Cl)n[n-]1; 59.6
NC1=N[N]C(Br)=C1: Nc1cc(Br)[n-]n1; 60.8
NCC1=CC(O)=N[N]1: NCc1cc(O)n[n-]1; 61.4
[NH]C(=O)c1cc[nH]n1: [NH-]C(=O)c1cc[nH]n1; 65.1
NCC1=CC=N[N]1: NCc1ccn[n-]1; 68.3
[O]C(=O)c1cc[nH]n1: O=C([O-])c1cc[nH]n1; 78.9
NC(=O)C1=N[N]C=C1: NC(=O)c1cc[n-]n1; 81.3
O=C(O)C1=CC=N[N]1: O=C(O)c1ccn[n-]1; 83.9
O=CC1=CC(F)=N[N]1: O=Cc1cc(F)n[n-]1; 88.3
N#CC1=CC=N[N]1: N#Cc1ccn[n-]1; 88.8
O=C(O)C1=N[N]C=C1: O=C(O)c1cc[n-]n1; 91.7
[O]C(=O)c1ccn[nH]1: O=C([O-])c1ccn[nH]1; 93.4